Electron affinities of radicals, computed (isolated molecules, 298.15 K, ±0.6 kcal/mol):

radical                               anion                                  electron affinity (kcal/mol)
[CH2]C(=O)C[SiH2]Cc1ccc(C(F)(F)F)cc1  [CH2-]C(=O)C[SiH2]Cc1ccc(C(F)(F)F)cc1  54.9
CC(=O)[CH][SiH2]Cc1ccc(C(F)(F)F)cc1   CC(=O)[CH-][SiH2]Cc1ccc(C(F)(F)F)cc1   63.4
N#C[CH]CCc1ccc([N+](=O)[O-])cc1       N#C[CH-]CCc1ccc([N+](=O)[O-])cc1       44.5
[O]C(=O)CC(=O)c1ccc(F)cc1             O=C([O-])CC(=O)c1ccc(F)cc1             92.0
O=C(O)[CH]C(=O)c1ccc(F)cc1            O=C(O)[CH-]C(=O)c1ccc(F)cc1            80.5